**Calculated enthalpies of isomers (isolated molecules, 298.15 K)**

C14H21N3S (±3 kJ/mol):

| isomer | enthalpy above the lowest of these (kJ/mol) |
| --- | --- |
| c1cc(NC[C@H]2S[C@H]3NCC[C@@H]4CCC[C@]423)c[nH]1 | 0.0 |
| C=C[C@]1(NCc2csnn2)CC[C@H]2CCC[C@@H]2C1 | 38.3 |
| CN(C)[C@]1(/N=N/c2ccccc2)CCCCCS1 | 78.3 |

C7H4N4O2S (±1 kJ/mol):

| isomer | enthalpy above the lowest of these (kJ/mol) |
| --- | --- |
| O=C(/C=N/O)c1cnc2nnsc2c1 | 0.0 |
| O=C(/C=N\O)c1cnc2nnsc2c1 | 12.2 |

C7H17N3O3 (±1 kJ/mol):

| isomer | enthalpy above the lowest of these (kJ/mol) |
| --- | --- |
| CN(CNO)[C@H]1C[C@@H](O)[C@H](N)CO1 | 0.0 |
| CN(CNO)[C@H]1C[C@@H](O)[C@@H](N)CO1 | 4.3 |
| CN(CNO)[C@H]1C[C@H](O)[C@H](N)CO1 | 5.2 |
| CN(CNO)[C@H]1C[C@H](O)[C@@H](N)CO1 | 12.9 |

C8H5NO3 (±2 kJ/mol):

| isomer | enthalpy above the lowest of these (kJ/mol) |
| --- | --- |
| O=C(O)c1noc2ccccc12 | 0.0 |
| N#CCC(=O)C(=O)c1ccco1 | 69.1 |
| N#CC(=O)CC(=O)c1ccco1 | 80.7 |
| O=[N+]([O-])c1ccc2ccoc2c1 | 214.9 |
| O=[N+]([O-])c1cc2ccccc2o1 | 239.2 |
| O=C=Cc1ccc([N+](=O)[O-])cc1 | 258.8 |
| C#Cc1cccnc1C(=O)OO | 336.4 |
| C#Cc1cc(O)cc([N+](=O)[O-])c1 | 350.2 |

C16H24N4OS (±1.3 kJ/mol):

| isomer | enthalpy above the lowest of these (kJ/mol) |
| --- | --- |
| O=C(Nc1ccncc1)N[C@H]1CCCS[C@@H]2CCCCN[C@H]21 | 0.0 |
| O=C(Nc1ccncc1)N[C@H]1CCCS[C@H]2CCCCN[C@@H]12 | 0.1 |
| O=C(Nc1ccncc1)N[C@H]1CCCS[C@@H]2CCCCN[C@@H]21 | 6.9 |
| O=C(Nc1ccncc1)N[C@H]1CCCS[C@H]2CCCCN[C@H]12 | 9.0 |

C8H15N3O2S2 (±3 kJ/mol):

| isomer | enthalpy above the lowest of these (kJ/mol) |
| --- | --- |
| C[C@@H](Cc1ncns1)N[C@@H](C)S(C)(=O)=O | 0.0 |
| CC[C@H](OC)N(CSCO)c1cnsn1 | 67.8 |